Computed enthalpies of homolysis of N#Cc1ccc(CC(=O)F)cc1 (gas phase, 298.15 K, machine-learned potential, ±2 kJ/mol)

| bond | radicals formed | enthalpy of homolysis (kJ/mol) |
| --- | --- | --- |
| C-C | [CH2]c1ccc(C#N)cc1 + O=[C]F | 340 |
| C-H | N#Cc1ccc([CH]C(=O)F)cc1 + hydrogen atom, [H] | 349 |
| C-C | N#Cc1cc[c]cc1 + [CH2]C(=O)F | 407 |
| C-H | N#Cc1c[c]c(CC(=O)F)cc1 + hydrogen atom, [H] | 476 |
| C-H | N#Cc1[c]cc(CC(=O)F)cc1 + hydrogen atom, [H] | 480 |
| C-F | N#Cc1ccc(C[C]=O)cc1 + fluorine atom, [F] | 503 |
| C-C | [C]#N + O=C(F)Cc1cc[c]cc1 | 557 |